## Calculated proton affinities (isolated molecules, 298.15 K, ±2 kJ/mol)

### CCc1cccc(C(=O)CC=O)c1

{"ion_formed": "CCc1cccc(C(=[OH+])CC=O)c1", "atom": "O", "proton_affinity_kj_per_mol": 888.1}

### CCc1cccc(C(=O)CCN)c1

{"ion_formed": "CCc1cccc(C(=O)CC[NH3+])c1", "atom": "N", "proton_affinity_kj_per_mol": 960.1}

### CCc1cccc(C(=O)CCc2ccccc2)c1

{"ion_formed": "CCc1cccc(C(=[OH+])CCc2ccccc2)c1", "atom": "O", "proton_affinity_kj_per_mol": 896.4}

### CCc1cccc(C(=O)CF)c1

{"ion_formed": "CCc1cccc(C(=[OH+])CF)c1", "atom": "O", "proton_affinity_kj_per_mol": 838.3}

### CCc1cccc(C(=O)CN)c1

{"ion_formed": "CCc1cccc(C(=O)C[NH3+])c1", "atom": "N", "proton_affinity_kj_per_mol": 934.9}
{"ion_formed": "CCc1cccc(C(=[OH+])CN)c1", "atom": "O", "proton_affinity_kj_per_mol": 919.0}

### CCc1cccc(C(=O)CNC(C)=O)c1

{"ion_formed": "CCc1cccc(C(=O)CNC(C)=[OH+])c1", "atom": "O", "proton_affinity_kj_per_mol": 919.2}

### CCc1cccc(C(=O)COC(C)=O)c1

{"ion_formed": "CCc1cccc(C(=[OH+])COC(C)=O)c1", "atom": "O", "proton_affinity_kj_per_mol": 888.2}

### CCc1cccc(C(=O)COC)c1

{"ion_formed": "CCc1cccc(C(=[OH+])COC)c1", "atom": "O", "proton_affinity_kj_per_mol": 902.5}

### CCc1cccc(C(=O)CS(C)(=O)=O)c1

{"ion_formed": "CCc1cccc(C(=[OH+])CS(C)(=O)=O)c1", "atom": "O", "proton_affinity_kj_per_mol": 843.1}

### CCc1cccc(C(=O)CSC)c1

{"ion_formed": "CCc1cccc(C(=[OH+])CSC)c1", "atom": "O", "proton_affinity_kj_per_mol": 892.7}
{"ion_formed": "CCc1cccc(C(=O)C[SH+]C)c1", "atom": "S", "proton_affinity_kj_per_mol": 869.0}

### CN(C)CC(=O)c1cccc(Br)c1

{"ion_formed": "C[NH+](C)CC(=O)c1cccc(Br)c1", "atom": "N", "proton_affinity_kj_per_mol": 967.8}

### CN(C)CC(=O)c1cccc(C(=O)O)c1

{"ion_formed": "C[NH+](C)CC(=O)c1cccc(C(=O)O)c1", "atom": "N", "proton_affinity_kj_per_mol": 973.3}
{"ion_formed": "CN(C)CC(=O)c1cccc(C(O)=[OH+])c1", "atom": "O", "proton_affinity_kj_per_mol": 832.0}